Calculated reaction energies (isolated molecules, 298.15 K, ±4 kJ/mol)

reaction: reaction enthalpy (kJ/mol) | ΔG (kJ/mol)
C=Cc1cccc2ccc(S(C)(=O)=O)cc12 + nitric acid, O[N+](=O)[O-] -> C=Cc1c([N+](=O)[O-])ccc2ccc(S(C)(=O)=O)cc12 + water, O: -104 | -98
C=Cc1cccc2ccc(S(C)(=O)=O)cc12 + hydrogen chloride, Cl -> CS(=O)(=O)c1ccc2cccc(CCCl)c2c1: -57 | -11
C=Cc1cccc2ccc(S(C)(=O)=O)cc12 + hydrogen, [H][H] -> CCc1cccc2ccc(S(C)(=O)=O)cc12: -123 | -87
C=Cc1cccc2ccc(S(C)(=O)=O)cc12 + hydrogen bromide, Br -> CS(=O)(=O)c1ccc2cccc(CCBr)c2c1: -66 | -19
C=Cc1cccc2ccc(S)cc12 + water, O -> OCCc1cccc2ccc(S)cc12: -35 | 12
C=Cc1cccc2ccc(S)cc12 + nitric acid, O[N+](=O)[O-] -> C=Cc1cccc2ccc(S)c([N+](=O)[O-])c12 + water, O: -90 | -82
C=Cc1cccc2ccc(S)cc12 + chlorine, ClCl -> C=Cc1cccc2c(Cl)cc(S)cc12 + hydrogen chloride, Cl: -120 | -118
C=Cc1cccc2ccc(S)cc12 + 1,3-butadiene, C=CC=C -> Sc1ccc2cccc(C3CC=CCC3)c2c1: -158 | -95